Vibrations of CC(=O)NCC(=O)CC1CCC1, C9H15NO2, computed (gas phase, harmonic)

Frequencies (harmonic, cm-1): 16, 28, 50, 52, 73, 91, 143, 176, 181, 244, 290, 334, 404, 450, 468, 494, 621, 632, 644, 689, 768, 798, 811, 878, 914, 937, 951, 975, 986, 994, 1012, 1053, 1062, 1096, 1130, 1157, 1192, 1204, 1216, 1251, 1258, 1260, 1264, 1274, 1282, 1300, 1346, 1386, 1409, 1423, 1452, 1482, 1484, 1486, 1492, 1499, 1519, 1548, 1738, 1771, 3017, 3034, 3048, 3049, 3052, 3059, 3063, 3070, 3076, 3114, 3127, 3138, 3147, 3147, 3627
Zero-point energy: 6.317 eV
Entropy at 298.15 K (vibrations below 60 cm^-1 counted as 60): 490.2 J/(mol K)
Rotational constants (GHz): 3.330, 0.312, 0.296